# Calculated reaction energies (isolated molecules, 298.15 K, from a machine-learned potential, ±0.6 kcal/mol)

reaction: heat of reaction (kcal/mol); Gibbs energy of reaction (kcal/mol); log10 K
N#CC=CC1CC1O + hydrogen chloride (Cl) → N#CC(Cl)CC1CC1O: -7.4; 3.3; -2.4
N#CC=CC1CC1O + hydrogen bromide (Br) → N#CCC(Br)C1CC1O: -14.0; -3.2; 2.4
N#CC=CC1CC1O + water (O) → N#CC(O)CC1CC1O: -5.8; 6.0; -4.4
N#CC=CC1CC1O + 1,3-butadiene (C=CC=C) → N#CC1CC=CCC1C1CC1O: -39.8; -24.3; 17.8
C=C(C)CC(=O)NC + chlorine (ClCl) → C=C(C)C(Cl)C(=O)NC + hydrogen chloride (Cl): -28.0; -27.2; 20.0
C=C(C)CC(=O)NC + hydrogen chloride (Cl) → CNC(=O)CC(C)(C)Cl: -17.1; -5.5; 4.0
C=C(C)CC(=O)NC + hydrogen chloride (Cl) → CNC(=O)CC(C)CCl: -14.0; -2.7; 2.0
C=C(C)CC(=O)NC + bromine (BrBr) → CNC(=O)CC(C)(Br)CBr: -28.7; -16.3; 11.9
C=CN1CCCC1 + hydrogen chloride (Cl) → ClCCN1CCCC1: -8.9; 1.4; -1.0
C=CN1CCCC1 + hydrogen bromide (Br) → BrCCN1CCCC1: -11.2; -0.8; 0.6
C=CN1CCCC1 + bromine (BrBr) → BrCC(Br)N1CCCC1: -31.3; -20.1; 14.7
C=CN1CCCC1 + chlorine (ClCl) → C=CN1CCC(Cl)C1 + hydrogen chloride (Cl): -30.4; -29.8; 21.8